Computed isomers (gas phase, 298.15 K):

C14H19NO3 (±0.012 eV)

isomer: enthalpy above the lowest of these (eV)
- COC[C@@H]1CC[C@H](c2ccc([N+](=O)[O-])cc2)CC1: 0.071
- COC[C@@H]1CC[C@@H](c2ccc([N+](=O)[O-])cc2)CC1: 0.000

C11H20F2 (±0.02 eV)

- CC(C)[C@H]1CCC[C@@H](C(F)F)CC1: 0.336
- CC(C)(C)[C@@H]1CC[C@@H](C(F)F)CC1: 0.000

C13H19N3S (±0.012 eV)

- c1cc(CS[C@H]2CCC[C@@H]3CNC[C@H]32)ncn1: 0.054
- c1cc(CS[C@H]2CCC[C@@H]3CNC[C@@H]32)ncn1: 0.020
- c1cc(CS[C@H]2CCC[C@H]3CNC[C@H]32)ncn1: 0.001
- c1cc(CS[C@H]2CCC[C@H]3CNC[C@@H]32)ncn1: 0.000

C15H26O (±0.011 eV)

- CC(=O)[C@H]1CCCC[C@H]2CCCCC[C@@H]2C1: 0.030
- CC(=O)[C@H]1CCCC[C@H]2CCCCC[C@H]2C1: 0.020
- CC(=O)[C@H]1CCCC[C@@H]2CCCCC[C@H]2C1: 0.014
- CC(=O)[C@H]1CCCC[C@@H]2CCCCC[C@@H]2C1: 0.000

C10H11NO3 (±0.03 eV)

- O=[N+]([O-])COc1cccc(C2CC2)c1: 4.519
- CC(=O)Nc1cccc(OCC=O)c1: 0.900
- CC(=O)Oc1cccc(NCC=O)c1: 0.828
- COC(=O)c1cccc(NCC=O)c1: 0.778
- CC(=O)NCOc1cccc(C=O)c1: 0.616
- CC(=O)CNc1cccc(C(=O)O)c1: 0.000

C16H15Cl (±0.012 eV)

- Clc1ccc([C@H]2C[C@H]2Cc2ccccc2)cc1: 0.000
- Clc1ccc([C@H]2C[C@@H]2Cc2ccccc2)cc1: 0.000

C9H6BrN5O3S (±0.013 eV)

- COc1c(/N=C/c2nnsn2)cc(C(=O)O)nc1Br: 0.002
- COc1c(/N=C\c2nnsn2)cc(C(=O)O)nc1Br: 0.000

C7H10O5 (±0.02 eV)

- C=C[C@H](OC(=O)CO)C(=O)OC: 1.387
- O=C(O)[C@H]1CCC[C@@H](C(=O)O)O1: 0.000